# Conformers, computed (gas phase, atoms numbered as in the SMILES, hydrogens last, machine-learned potential, ±0.1 kcal/mol)

## CP(C)CC(=O)C[C@H](O)Cc1ccccc1

| conformer | shape | relative energy (kcal/mol) |
| --- | --- | --- |
| 1 | C1-P2-C4-C5 76°; P2-C4-C5-O6 -93°; C4-C5-C7-C8 -171°; C5-C7-C8-O9 -61°; C7-C8-O9-H28 61°; hydrogen bond O9-H···O6 2.07 Å | 0.00 |
| 2 | C1-P2-C4-C5 71°; P2-C4-C5-O6 -96°; C4-C5-C7-C8 -168°; C5-C7-C8-O9 -62°; C7-C8-O9-H28 61°; hydrogen bond O9-H···O6 2.07 Å | 0.05 |
| 3 | C1-P2-C4-C5 -41°; P2-C4-C5-O6 -79°; C4-C5-C7-C8 -164°; C5-C7-C8-O9 -62°; C7-C8-O9-H28 58°; hydrogen bond O9-H···O6 2.02 Å | 0.32 |
| 4 | C1-P2-C4-C5 -170°; P2-C4-C5-O6 100°; C4-C5-C7-C8 178°; C5-C7-C8-O9 -58°; C7-C8-O9-H28 66°; hydrogen bond O9-H···O6 2.08 Å | 1.17 |
| 5 | C1-P2-C4-C5 59°; P2-C4-C5-O6 91°; C4-C5-C7-C8 -135°; C5-C7-C8-O9 -66°; C7-C8-O9-H28 47°; hydrogen bond O9-H···O6 1.97 Å | 1.30 |

## O=C(/C=C/CO)COC(F)(F)F

| conformer | shape | relative energy (kcal/mol) |
| --- | --- | --- |
| 1 | O1-C2-C3-C4 -2°; C3-C4-C5-O6 3°; C4-C5-O6-H17 67°; O1-C2-C7-O8 161°; C2-C7-O8-C9 -88° | 0.00 |
| 2 | O1-C2-C3-C4 -4°; C3-C4-C5-O6 -3°; C4-C5-O6-H17 -68°; O1-C2-C7-O8 173°; C2-C7-O8-C9 -180° | 0.10 |
| 3 | O1-C2-C3-C4 0°; C3-C4-C5-O6 0°; C4-C5-O6-H17 179°; O1-C2-C7-O8 0°; C2-C7-O8-C9 180° | 0.87 |
| 4 | O1-C2-C3-C4 3°; C3-C4-C5-O6 -126°; C4-C5-O6-H17 61°; O1-C2-C7-O8 -168°; C2-C7-O8-C9 -180° | 0.92 |
| 5 | O1-C2-C3-C4 1°; C3-C4-C5-O6 1°; C4-C5-O6-H17 -179°; O1-C2-C7-O8 0°; C2-C7-O8-C9 -96° | 0.96 |

## O=C(/C=C\CO)COC(F)(F)F

| conformer | shape | relative energy (kcal/mol) |
| --- | --- | --- |
| 1 | O1-C2-C3-C4 20°; C3-C4-C5-O6 -73°; C4-C5-O6-H17 72°; O1-C2-C7-O8 -160°; C2-C7-O8-C9 89°; hydrogen bond O6-H···O1 2.01 Å | 0.00 |
| 2 | O1-C2-C3-C4 20°; C3-C4-C5-O6 -73°; C4-C5-O6-H17 72°; O1-C2-C7-O8 -178°; C2-C7-O8-C9 178°; hydrogen bond O6-H···O1 2.01 Å | 0.06 |
| 3 | O1-C2-C3-C4 -1°; C3-C4-C5-O6 -179°; C4-C5-O6-H17 -179°; O1-C2-C7-O8 -172°; C2-C7-O8-C9 -179° | 0.45 |
| 4 | O1-C2-C3-C4 14°; C3-C4-C5-O6 -68°; C4-C5-O6-H17 73°; O1-C2-C7-O8 0°; C2-C7-O8-C9 -96°; hydrogen bond O6-H···O1 1.98 Å | 1.07 |
| 5 | O1-C2-C3-C4 -13°; C3-C4-C5-O6 67°; C4-C5-O6-H17 -73°; O1-C2-C7-O8 1°; C2-C7-O8-C9 -175°; hydrogen bond O6-H···O1 1.98 Å | 1.13 |

## COc1cnc(CN)c(/C=N/O)c1

| conformer | shape | relative energy (kcal/mol) |
| --- | --- | --- |
| 1 | C1-O2-C3-C4 -179°; N5-C6-C7-N8 -110°; C6-C7-N8-H20 61°; C6-C9-C10-N11 170°; C10-N11-O12-H23 180° | 0.00 |
| 2 | C1-O2-C3-C4 -1°; N5-C6-C7-N8 111°; C6-C7-N8-H20 -178°; C6-C9-C10-N11 -168°; C10-N11-O12-H23 180° | 0.62 |
| 3 | C1-O2-C3-C4 -180°; N5-C6-C7-N8 0°; C6-C7-N8-H20 55°; C6-C9-C10-N11 179°; C10-N11-O12-H23 180° | 0.77 |
| 4 | C1-O2-C3-C4 -180°; N5-C6-C7-N8 -88°; C6-C7-N8-H20 -57°; C6-C9-C10-N11 179°; C10-N11-O12-H23 180° | 0.81 |
| 5 | C1-O2-C3-C4 0°; N5-C6-C7-N8 -100°; C6-C7-N8-H20 53°; C6-C9-C10-N11 -15°; C10-N11-O12-H23 -180° | 0.81 |

## COc1cnc(CN)c(/C=N\O)c1

| conformer | shape | relative energy (kcal/mol) |
| --- | --- | --- |
| 1 | C1-O2-C3-C4 179°; N5-C6-C7-N8 -106°; C6-C7-N8-H20 61°; C6-C9-C10-N11 151°; C10-N11-O12-H23 -176° | 0.00 |
| 2 | C1-O2-C3-C4 0°; N5-C6-C7-N8 -106°; C6-C7-N8-H20 62°; C6-C9-C10-N11 149°; C10-N11-O12-H23 -177° | 0.45 |
| 3 | C1-O2-C3-C4 -180°; N5-C6-C7-N8 -11°; C6-C7-N8-H20 49°; C6-C9-C10-N11 -155°; C10-N11-O12-H23 176° | 0.95 |
| 4 | C1-O2-C3-C4 -179°; N5-C6-C7-N8 -103°; C6-C7-N8-H20 -58°; C6-C9-C10-N11 -154°; C10-N11-O12-H23 176° | 1.03 |

## C#CCCC(=O)O[C@H](C)CC(F)(F)F

| conformer | shape | relative energy (kcal/mol) |
| --- | --- | --- |
| 1 | C2-C3-C4-C5 180°; C3-C4-C5-O6 1°; C4-C5-O7-C8 -178°; C5-O7-C8-C9 -85°; O7-C8-C10-C11 -73° | 0.00 |
| 2 | C2-C3-C4-C5 68°; C3-C4-C5-O6 36°; C4-C5-O7-C8 -178°; C5-O7-C8-C9 -83°; O7-C8-C10-C11 -75° | 0.27 |
| 3 | C2-C3-C4-C5 67°; C3-C4-C5-O6 40°; C4-C5-O7-C8 -178°; C5-O7-C8-C9 -83°; O7-C8-C10-C11 -72° | 0.29 |
| 4 | C2-C3-C4-C5 179°; C3-C4-C5-O6 0°; C4-C5-O7-C8 179°; C5-O7-C8-C9 -82°; O7-C8-C10-C11 -173° | 0.49 |
| 5 | C2-C3-C4-C5 -57°; C3-C4-C5-O6 134°; C4-C5-O7-C8 179°; C5-O7-C8-C9 -84°; O7-C8-C10-C11 -71° | 0.52 |